# Proton affinities, calculated (isolated molecules, 298.15 K, machine-learned potential, ±2 kJ/mol)

## CC1CC(Br)C(=O)O1

ion formed: atom, proton affinity (kJ/mol)
CC1CC(Br)C(=[OH+])O1: O, 826.4
CC1CC(Br)C(=O)[OH+]1: O, 751.2

## COc1ccc(N(C)C)nc1

COc1ccc(N(C)C)[nH+]c1: N, 983.3
COc1ccc([NH+](C)C)nc1: N, 952.9
C[OH+]c1ccc(N(C)C)nc1: O, 805.1

## C1CCC2CCSCC2CSC1

C1CCC2CC[SH+]CC2CSC1: S, 868.2
C1CCC2CCSCC2C[SH+]C1: S, 861.6

## Cc1cccc(C#N)c1C

Cc1cccc(C#[NH+])c1C: N, 827.1

## N#CC=CF

[NH+]#CC=CF: N, 776.4

## O=Cc1cccc(NCC2CC2)c1

O=Cc1cccc([NH2+]CC2CC2)c1: N, 913.7
[OH+]=Cc1cccc(NCC2CC2)c1: O, 869.2

## Nc1ccc(C2C=COC=C2)cc1

[NH3+]c1ccc(C2C=COC=C2)cc1: N, 887.9
Nc1ccc(C2C=C[OH+]C=C2)cc1: O, 766.6

## CN(C)C(=C=O)Cc1ccc(C#N)cc1

C[NH+](C)C(=C=O)Cc1ccc(C#N)cc1: N, 913.4
CN(C)C(=C=O)Cc1ccc(C#[NH+])cc1: N, 827.7
CN(C)C(=C=[OH+])Cc1ccc(C#N)cc1: O, 789.1